# Calculated geometry and vibrations (isolated molecules, Å, at the energy minimum)

## CN([C@@H]1CS[C@H]([Si](C)(C)C)[C@@H](S(C)(=O)=O)C1)[C@@H]1CC[C@@H](N)S1, C14H30N2O2S3Si

Harmonic vibrations (cm^-1): 12, 29, 35, 39, 46, 73, 88, 106, 129, 146, 168, 170, 170, 183, 189, 193, 199, 204, 209, 210, 220, 222, 232, 248, 274, 280, 298, 301, 312, 320, 340, 353, 362, 406, 432, 451, 465, 488, 502, 510, 523, 562, 611, 625, 637, 662, 671, 683, 693, 706, 742, 762, 774, 786, 794, 808, 813, 850, 859, 862, 868, 873, 886, 894, 949, 958, 970, 984, 999, 1012, 1029, 1061, 1077, 1098, 1120, 1137, 1140, 1156, 1159, 1168, 1176, 1203, 1211, 1232, 1242, 1244, 1260, 1282, 1285, 1287, 1293, 1296, 1298, 1306, 1336, 1344, 1352, 1358, 1363, 1372, 1396, 1407, 1420, 1430, 1454, 1457, 1462, 1463, 1465, 1466, 1469, 1471, 1477, 1479, 1484, 1486, 1493, 1501, 1512, 1666, 2996, 3015, 3021, 3027, 3029, 3031, 3048, 3055, 3060, 3061, 3063, 3077, 3078, 3084, 3087, 3089, 3095, 3102, 3110, 3110, 3111, 3115, 3118, 3134, 3136, 3136, 3167, 3178, 3503, 3595
Zero-point energy: 1155.6 kJ/mol
Entropy at 298.15 K (vibrations below 60 cm^-1 counted as 60): 727.6 J/(mol K)
Rotational constants (GHz): 0.260, 0.169, 0.161

52
CN([C@@H]1CS[C@H]([Si](C)(C)C)[C@@H](S(C)(=O)=O)C1)[C@@H]1CC[C@@H](N)S1 C14H30N2O2S3Si
H -0.8890 -2.8279 3.7093
H 2.4406 -0.6317 -4.3872
S 1.8553 2.4506 -1.0782
H -1.8692 -0.7494 -1.1828
C -2.2304 0.2325 -1.4792
H -3.7427 1.9001 1.6096
H 2.7986 -2.4254 -1.3411
H -2.4960 -1.0823 2.9771
C -1.2630 -0.3267 1.3808
C 0.3191 0.6172 -2.3192
H -0.9362 2.8854 -1.1603
H -0.5607 2.5307 0.5161
C 0.4699 1.3095 -0.9374
C -1.7812 -1.4708 2.2505
H -3.2848 0.1252 -1.7266
H 1.9901 -2.3395 -4.3936
H -0.7928 -0.7499 0.4944
H -2.3097 -2.1861 1.6203
H -3.0030 0.9284 2.8797
H 0.0704 -2.5728 2.2511
H -0.3692 -0.6013 4.5173
C 2.2883 2.8315 0.5914
H 2.0205 -1.3497 -0.1853
N -2.2905 0.5722 0.9429
H -2.1114 2.2862 2.2031
H 3.1594 3.4790 0.5183
H -0.5811 -2.5480 -1.0847
H 0.8038 0.5945 -0.1825
H 1.4691 3.3531 1.0770
H 3.1809 -0.6938 -1.3439
H 0.8253 -1.1196 -4.9111
C -0.7626 2.0735 -0.4553
O 1.3992 3.6531 -1.7158
S 0.1374 0.4172 2.3875
S -1.3731 0.7376 -2.9795
Si 1.0055 -1.1611 -2.4494
C -0.5957 -2.0849 2.9685
H 2.5326 1.9107 1.1135
C 1.6245 -1.3306 -4.1985
N 1.4808 -1.3625 4.0549
C -2.0594 1.2443 -0.3400
O 2.9600 1.7312 -1.6535
C 2.3831 -1.4234 -1.2144
H 0.1500 -3.4470 -2.4023
C 0.1684 -0.9548 3.6387
H -1.1785 -2.3384 -2.7412
H -2.8722 1.9663 -0.4259
C -0.2852 -2.4818 -2.1333
H 0.9050 1.1781 -3.0551
H 2.0517 -1.5939 3.2515
C -2.8046 1.4732 1.9602
H 1.9528 -0.6279 4.5634

## CN([C@@H]1CS[C@@H]2CNCCCO[C@H]12)S(=O)(=O)[C@@H]1CCCNC1, C14H27N3O3S2

Harmonic vibrations (cm^-1): 10, 18, 30, 43, 85, 90, 111, 123, 128, 146, 168, 184, 205, 216, 239, 250, 263, 298, 311, 331, 336, 344, 358, 361, 389, 407, 447, 452, 456, 488, 512, 529, 546, 547, 592, 618, 687, 706, 726, 769, 774, 778, 803, 821, 860, 874, 879, 891, 899, 904, 914, 930, 962, 964, 978, 1009, 1017, 1025, 1046, 1055, 1056, 1110, 1112, 1123, 1138, 1142, 1152, 1156, 1163, 1169, 1172, 1180, 1190, 1204, 1233, 1234, 1256, 1257, 1269, 1270, 1279, 1297, 1302, 1308, 1318, 1321, 1337, 1349, 1366, 1370, 1375, 1384, 1385, 1388, 1392, 1399, 1416, 1417, 1426, 1436, 1463, 1479, 1482, 1484, 1487, 1492, 1494, 1497, 1501, 1505, 1509, 1511, 1514, 1519, 2970, 3020, 3021, 3026, 3030, 3031, 3035, 3039, 3042, 3044, 3046, 3058, 3076, 3078, 3079, 3082, 3083, 3093, 3095, 3102, 3104, 3107, 3127, 3130, 3176, 3503, 3579
Zero-point energy: 1121.3 kJ/mol
Entropy at 298.15 K (vibrations below 60 cm^-1 counted as 60): 635.6 J/(mol K)
Rotational constants (GHz): 0.526, 0.140, 0.123

49
CN([C@@H]1CS[C@@H]2CNCCCO[C@H]12)S(=O)(=O)[C@@H]1CCCNC1 C14H27N3O3S2
H -2.4547 -3.0633 -0.7790
H -0.0925 -2.5433 1.0826
C -1.7285 -5.3547 0.4424
C 2.5200 2.9161 -1.6617
H 1.7954 1.5362 0.3617
C -0.0722 0.5889 0.9344
O 1.2883 -1.1484 -0.8140
H -0.5130 0.7685 3.0519
C -0.2140 -5.2250 0.3189
H 3.0356 2.9518 -2.6247
S -0.1335 -1.3229 -0.8880
C 0.5774 2.9527 1.4378
C -0.9760 1.0346 2.1024
H -2.9128 0.2266 0.0788
H 0.0954 4.5663 0.1162
H -1.9968 -6.2024 1.0718
H 1.4581 1.0820 -2.0716
H 1.2386 2.7709 2.2888
H 1.2316 -3.8478 -0.5419
H -1.9921 1.5805 -0.6168
H -2.1570 -5.5376 -0.5467
N 2.2044 4.4339 0.3127
H 2.6156 5.3037 0.6110
N -0.8253 -0.0713 -0.1229
C -2.0305 -2.9668 0.2226
C -2.0882 0.4991 -0.5826
H 0.6419 -0.1394 1.3151
H 3.1861 2.3919 -0.9754
H 0.2241 -5.1449 1.3182
N -2.3744 -4.1613 0.9810
S -1.1427 2.8312 2.0102
C 0.1531 -3.9920 -0.5021
H 0.2041 -6.1196 -0.1453
C 2.3258 4.3399 -1.1448
C 1.2334 2.1359 -1.8900
H 3.2076 4.9189 -1.4193
H -1.9599 0.5741 2.0631
H 0.7561 5.0601 1.6755
O 0.2883 2.2595 -0.8321
O -0.7810 -1.4825 -2.1539
H -0.2014 -4.1143 -1.5286
H -2.0998 -4.0384 1.9486
C -0.5185 -2.7577 0.0967
H -2.4976 -2.1047 0.6984
H 1.4653 4.8002 -1.6491
C 0.8571 4.3357 0.8662
H 0.7103 2.5320 -2.7599
H -2.2964 0.1274 -1.5797
C 0.7450 1.8198 0.4232

## CN([C@@H]1CS[C@H]2CNCCCO[C@@H]21)S(=O)(=O)[C@@H]1CCCNC1, C14H27N3O3S2

Harmonic vibrations (cm^-1): 22, 39, 55, 62, 71, 89, 106, 124, 130, 175, 184, 207, 233, 238, 243, 248, 256, 258, 304, 315, 337, 347, 359, 373, 401, 436, 444, 451, 472, 495, 498, 527, 536, 557, 587, 602, 692, 707, 724, 752, 764, 782, 794, 805, 862, 870, 872, 899, 902, 910, 931, 942, 968, 977, 993, 1013, 1019, 1038, 1047, 1054, 1070, 1091, 1110, 1124, 1136, 1137, 1152, 1155, 1170, 1173, 1178, 1184, 1200, 1213, 1235, 1236, 1242, 1250, 1275, 1281, 1288, 1298, 1305, 1312, 1319, 1320, 1347, 1349, 1364, 1372, 1376, 1382, 1385, 1389, 1392, 1400, 1410, 1418, 1432, 1444, 1460, 1478, 1481, 1484, 1489, 1493, 1494, 1500, 1500, 1504, 1506, 1508, 1525, 1536, 2940, 2990, 3012, 3015, 3028, 3028, 3036, 3040, 3041, 3044, 3056, 3073, 3075, 3080, 3080, 3081, 3087, 3091, 3094, 3097, 3112, 3118, 3122, 3138, 3166, 3508, 3590
Zero-point energy: 1122.8 kJ/mol
Entropy at 298.15 K (vibrations below 60 cm^-1 counted as 60): 632.7 J/(mol K)
Rotational constants (GHz): 0.382, 0.181, 0.139

49
CN([C@@H]1CS[C@H]2CNCCCO[C@@H]21)S(=O)(=O)[C@@H]1CCCNC1 C14H27N3O3S2
O 3.3660 -1.8891 0.4368
H 2.4532 -1.5056 -2.0496
H -0.0321 -0.0157 4.1263
S -1.7664 -1.4845 3.3494
C -1.8622 0.7218 -0.8502
H 0.8660 0.6085 2.1021
H 4.4074 0.0353 -1.3677
H -4.1510 -1.1807 2.1480
N -3.7520 0.8119 1.6742
H -4.3858 2.5449 0.7468
O -0.7785 0.2533 -0.0571
S 2.6029 -0.7210 0.7554
H -1.9509 2.5050 0.3519
H 4.0695 1.4717 -0.4059
C 2.9515 0.8214 -3.5003
H 2.9747 2.4204 -2.2416
C 3.6783 0.8298 -1.1920
N 3.5440 1.6018 -2.4198
H -2.8960 2.5624 -1.1205
C 1.7727 -0.6714 -1.8629
C -3.5435 -0.6101 1.4453
C -2.6222 1.9207 -0.2802
H -1.4200 0.9393 1.7860
H 0.8097 -1.0777 -1.5576
H -0.0241 -2.5050 0.0353
H 2.8357 1.4704 -4.3679
H 1.2643 -0.4504 -3.9524
C -3.9181 1.6023 0.4622
C -1.0412 0.0300 1.3095
O 3.0836 0.2221 1.7200
H 0.1185 -2.9825 1.7407
H -3.8858 -0.8922 0.4430
H 1.6376 0.9773 -0.4806
H -1.9043 -1.9292 0.9842
N 1.1406 -1.2321 1.2657
H -4.5983 1.1047 -0.2461
H -4.5421 0.9534 2.2820
H -1.3908 0.9972 -1.7922
C 1.6232 0.1693 -3.1284
H 0.8748 0.9504 -2.9595
C 2.3517 0.1946 -0.7511
C -2.0768 -1.0539 1.6097
H 3.6699 0.0430 -3.7722
H 0.6324 -1.5981 3.7038
H 1.4964 -3.1839 0.6510
C 0.2874 -0.3058 1.9987
C 0.6497 -2.5507 0.8922
H -2.5537 -0.0999 -1.0640
C -0.0665 -0.8235 3.3996